Bonds broken and formed (calculated, isolated molecules, 298.15 K, bond dissociation enthalpies in kcal/mol, from a machine-learned potential, ±0.6 kcal/mol):

COC(=O)N1CC(Cc2ccccc2)CC1=O + chloromethane, CCl -> toluene, Cc1ccccc1 + COC(=O)N1CC(CCl)CC1=O: ΔH -0.4 kcal/mol
  broken: C-C in COC(=O)N1CC(Cc2ccccc2)CC1=O 103.5, C-Cl in chloromethane, CCl 83.6
  formed: C-C in toluene, Cc1ccccc1 103.0, C-Cl in COC(=O)N1CC(CCl)CC1=O 84.5

COC(=O)N1CC(O)CC1=O + hydrogen sulfide, S -> O=C1CC(O)CN1S + methyl formate, COC=O: ΔH 21.9 kcal/mol
  broken: N-C in COC(=O)N1CC(O)CC1=O 101.5, S-H in hydrogen sulfide, S 90.9
  formed: N-S in O=C1CC(O)CN1S 71.1, C-H in methyl formate, COC=O 99.4